**Reaction enthalpies from bond strengths (computed, gas phase, 298.15 K, bond dissociation enthalpies in kJ/mol, from a machine-learned potential, ±2 kJ/mol)**

NCN1CC1B(O)O + ClCl → Cl + NCN1C(Cl)C1B(O)O
Broken: H-C in NCN1CC1B(O)O 438, Cl-Cl in ClCl 242
Formed: H-Cl in Cl 431, C-Cl in NCN1C(Cl)C1B(O)O 372
ΔH = 680 - 803 = -123 kJ/mol

CC(=O)OCC(=O)CCO + Cl → OCCCl + CC(=O)OCC=O
Broken: C-C in CC(=O)OCC(=O)CCO 369, Cl-H in Cl 431
Formed: C-Cl in OCCCl 360, C-H in CC(=O)OCC=O 375
ΔH = 800 - 735 = 65 kJ/mol